# Geometry, calculated (isolated molecules, Å, at the energy minimum)

37
C16H15N3O2S
C 0.937 2.325 1.672
C 1.175 -2.907 0.135
N 1.448 2.765 0.525
C 0.753 2.526 -0.582
H 3.020 4.551 2.793
H -0.596 1.320 2.780
H 1.699 -3.714 -0.379
H 1.817 4.645 3.984
C -0.965 1.390 0.636
C -1.205 1.616 -1.845
N 1.269 3.021 -1.758
C -0.797 -5.943 0.169
C -1.656 0.445 -2.324
C -0.251 1.637 1.808
H 1.034 2.518 -2.596
H -0.670 -6.928 0.544
C -1.108 -3.498 -0.767
H -2.255 0.481 -3.228
O 1.173 2.276 4.250
H 0.956 -3.261 1.142
H -1.410 2.510 -2.426
C -0.948 -4.825 -0.261
O 3.221 2.030 2.851
H 1.839 -2.049 0.206
S 1.949 2.621 3.102
C -2.273 -3.151 -1.457
C -0.477 1.826 -0.583
C -2.436 -1.870 -1.960
H -3.042 -3.896 -1.598
H -1.906 0.857 0.668
C -1.448 -0.901 -1.770
H -3.340 -1.613 -2.497
H 2.233 3.300 -1.691
C -0.088 -2.545 -0.587
H 0.513 -0.540 -0.968
N 2.110 4.248 3.105
C -0.278 -1.266 -1.094
SMILES: C#Cc1ccc(/C=C\c2ccc(S(N)(=O)=O)nc2N)cc1C

31
C15H11N3O2
C 2.305 0.431 1.539
C 2.010 0.915 2.813
H -2.465 -1.514 -4.417
C 0.697 1.012 3.251
C 4.795 0.274 0.700
H -0.886 -0.184 0.498
C -1.853 -2.109 -3.743
H 0.484 1.396 4.238
C -0.350 0.618 2.421
C -0.882 0.123 -2.996
H -2.517 -2.689 -3.104
O 1.588 -0.435 -0.532
N 0.080 0.547 -2.076
H -1.404 0.843 -3.599
C 1.237 0.042 0.717
C 0.459 1.812 -1.851
H -4.565 0.288 2.204
C -0.074 0.126 1.141
N -2.708 0.379 2.174
H 2.826 1.222 3.450
C -1.724 0.730 2.909
H 0.178 -2.689 -1.629
H -1.897 1.117 3.910
C 0.597 -0.575 -1.436
O -3.914 0.574 2.849
C -0.017 -1.677 -1.937
C 3.651 0.341 1.077
N 0.779 2.910 -1.659
H 5.800 0.217 0.361
H -1.273 -2.811 -4.342
C -0.957 -1.234 -2.932
SMILES: C#Cc1ccc(/C=N/O)cc1Oc1cc(C)cn1C#N

41
C17H17F2N3O2
O -1.979 2.845 -3.173
H 1.709 -2.328 1.869
C 1.817 1.821 -0.585
H -1.734 1.581 0.744
C -1.522 -0.497 0.217
H -0.485 -2.810 1.027
H -1.384 -0.206 2.324
H -2.488 -1.480 1.812
O 1.660 -1.931 -2.176
H 0.733 -2.350 -0.527
C 1.580 2.024 0.775
C 2.161 3.876 -2.203
N 1.611 -1.894 -0.755
H -0.819 3.181 -1.501
C -0.759 -2.892 3.096
C 1.314 -0.371 1.093
C 1.583 -0.563 -0.274
F -1.951 -3.531 2.961
H 1.155 1.080 2.648
H 2.008 0.364 -2.155
N -1.419 -1.396 -0.776
H -1.354 -1.638 -2.815
C 0.989 -1.521 2.007
H 2.285 4.698 -2.863
C -1.757 2.695 -1.797
H -1.795 1.981 -3.566
C -1.663 0.855 -0.054
C 2.021 2.936 -1.459
H 1.102 -1.166 3.034
H 2.456 -2.439 -2.348
H -2.568 3.178 -1.247
C -0.434 -2.099 1.853
N -1.570 0.360 -2.375
C -1.509 -1.034 1.624
H 1.586 3.026 1.179
H -0.810 -2.281 4.000
F 0.181 -3.853 3.298
C -1.673 1.248 -1.386
C 1.830 0.523 -1.104
C 1.338 0.927 1.591
C -1.449 -0.917 -2.015
SMILES: C#Cc1ccc(C[C@H](Cc2cc(CO)ncn2)C(F)F)c(NO)c1